## Computed reaction enthalpies from bond strengths (gas phase, 298.15 K, bond dissociation enthalpies in kcal/mol, ±0.6 kcal/mol)

CC(C)(C)c1ccc(Cl)nc1 + ClCl (chlorine) -> CC(C)(CCl)c1ccc(Cl)nc1 + Cl (hydrogen chloride); broken C-H in CC(C)(C)c1ccc(Cl)nc1 102.2, Cl-Cl in ClCl (chlorine) 57.8; formed C-Cl in CC(C)(CCl)c1ccc(Cl)nc1 85.0, H-Cl in Cl (hydrogen chloride) 103.0; ΔH 160.0 - 188.0 = -28.0 kcal/mol

CSCCC(CF)OC(C)=O + Br (hydrogen bromide) -> CSCCC(Br)OC(C)=O + CF (fluoromethane); broken C-C in CSCCC(CF)OC(C)=O 90.6, Br-H in Br (hydrogen bromide) 87.2; formed C-Br in CSCCC(Br)OC(C)=O 69.3, C-H in CF (fluoromethane) 101.0; ΔH 177.8 - 170.3 = 7.5 kcal/mol